Heats of reaction (computed, isolated molecules, 298.15 K, from a machine-learned potential, ±0.04 eV)

reaction: type, reaction enthalpy (eV)
- CC(=O)c1cc2cccc(S(C)(=O)=O)c2[nH]1 + chlorine (ClCl) -> CS(=O)(=O)c1cccc2cc(C(=O)CCl)[nH]c12 + hydrogen chloride (Cl): chlorination of a saturated carbon, -1.028
- CC(=O)c1cc2cccc(S(C)(=O)=O)c2[nH]1 + hydrogen cyanide (C#N) -> CC(O)(C#N)c1cc2cccc(S(C)(=O)=O)c2[nH]1: addition of hydrogen cyanide to the carbonyl group, -0.244
- CC(=O)c1cc2cccc(S(C)(=O)=O)c2[nH]1 + water (O) -> CC(O)(O)c1cc2cccc(S(C)(=O)=O)c2[nH]1: hydration of the carbonyl group, -0.073
- CC(=O)c1cc2cccc(S(C)(=O)=O)c2[nH]1 + methane (C) -> ethane (CC) + CS(=O)(=O)c1cccc2cc(C=O)[nH]c12: exchange of groups with methane, 0.437
- CC(=O)c1cc2cccc(S(C)(=O)=O)c2[nH]1 + chlorine (ClCl) -> CC(=O)c1cc2ccc(Cl)c(S(C)(=O)=O)c2[nH]1 + hydrogen chloride (Cl): chlorination of the aromatic ring, -1.088
- CC(=O)c1cc2cccc(S(C)(=O)=O)c2[nH]1 + methanol (CO) -> COC(C)(O)c1cc2cccc(S(C)(=O)=O)c2[nH]1: addition of methanol to the carbonyl group, -0.248
- CC(=O)c1cc2cccc(S(C)(=O)=O)c2[nH]1 + chlorine (ClCl) -> CC(=O)c1cc2cc(Cl)cc(S(C)(=O)=O)c2[nH]1 + hydrogen chloride (Cl): chlorination of the aromatic ring, -1.212
- CC(=O)c1cc2cccc(S(C)(=O)=O)c2[nH]1 + methane (C) -> acetaldehyde (CC=O) + Cc1cc2cccc(S(C)(=O)=O)c2[nH]1: exchange of groups with methane, 0.464